Geometry and vibrations of OCc1ccc2cccc(F)c2c1, C11H9FO, calculated (gas phase, Å, at the energy minimum)

22
OCc1ccc2cccc(F)c2c1
O -0.956 -3.886 -0.165
C -1.628 -2.692 -0.541
C -0.742 -1.482 -0.445
C 0.490 -1.469 -1.148
C 1.325 -0.387 -1.081
C 0.979 0.751 -0.307
C 1.818 1.888 -0.223
C 1.452 2.970 0.536
C 0.233 2.970 1.249
C -0.574 1.873 1.165
F -1.738 1.859 1.838
C -0.250 0.734 0.398
C -1.097 -0.399 0.318
H -0.621 -3.764 0.726
H -1.938 -2.853 -1.573
H -2.528 -2.539 0.060
H 0.764 -2.335 -1.735
H 2.263 -0.383 -1.619
H 2.752 1.891 -0.769
H 2.096 3.835 0.597
H -0.069 3.812 1.853
H -2.031 -0.396 0.864

Harmonic vibrations (cm^-1): 46, 88, 163, 178, 211, 259, 309, 343, 370, 423, 457, 494, 528, 536, 572, 584, 669, 728, 740, 756, 803, 847, 875, 903, 908, 919, 980, 987, 991, 1055, 1071, 1088, 1164, 1177, 1202, 1226, 1233, 1268, 1290, 1349, 1380, 1410, 1418, 1424, 1480, 1507, 1514, 1548, 1627, 1654, 1688, 3030, 3095, 3179, 3185, 3192, 3197, 3204, 3220, 3830
Zero-point energy: 452.0 kJ/mol
Entropy at 298.15 K (vibrations below 60 cm^-1 counted as 60): 420.2 J/(mol K)
Rotational constants (GHz): 1.615, 0.539, 0.414